Conformers of Nc1ccc(/C=N\OC(=O)C[SiH3])cc1, computed (gas phase, atoms numbered as in the SMILES, hydrogens last, machine-learned potential, ±0.4 kJ/mol)

conformer	shape	ΔE (kJ/mol)
1	H15-N1-C2-C3 25°; C4-C5-C6-N7 -180°; C6-N7-O8-C9 177°; N7-O8-C9-O10 180°; O8-C9-C11-Si12 -83°	0.00
2	H15-N1-C2-C3 25°; C4-C5-C6-N7 -179°; C6-N7-O8-C9 -180°; N7-O8-C9-O10 -179°; O8-C9-C11-Si12 -84°	0.04
3	H15-N1-C2-C3 -24°; C4-C5-C6-N7 1°; C6-N7-O8-C9 176°; N7-O8-C9-O10 179°; O8-C9-C11-Si12 -82°	0.07